Bonds broken and formed, calculated (gas phase, 298.15 K, bond dissociation enthalpies in kJ/mol, machine-learned potential, ±2 kJ/mol):

C=C(C)CCCC(N)=O + CCl -> C=C(C)C + NC(=O)CCCCl: ΔH -12 kJ/mol
  broken: C-C in C=C(C)CCCC(N)=O 415, C-Cl in CCl 350
  formed: C-C in C=C(C)C 415, C-Cl in NC(=O)CCCCl 362